Tautomeric equilibria, calculated (isolated molecules, 298.15 K, ±0.8 kcal/mol)

tautomer A: tautomer B | ΔH (A to B) (kcal/mol) | ΔG (A to B) (kcal/mol) | B at equilibrium (%)
[O-][N+](O)=CCCCCS: O=[N+]([O-])CCCCCS | -11.7 | -11.8 | >99
CC(C[Si](C)(C)C)=c1ccc(=C(N)O)cc1P(C)C: CC(C[Si](C)(C)C)c1ccc(C(N)=O)cc1P(C)C | -41.7 | -41.5 | >99
CC(C[Si](C)(C)C)=C1C=CC(C(=N)O)C=C1P(C)C: CC(C[Si](C)(C)C)c1ccc(C(N)=O)cc1P(C)C | -38.8 | -39.0 | >99
CC(C[Si](C)(C)C)c1ccc(C(=N)O)cc1P(C)C: CC(C[Si](C)(C)C)c1ccc(C(N)=O)cc1P(C)C | -9.8 | -10.6 | >99
CC(C[Si](C)(C)C)=C1C=CC(C(N)=O)C=C1P(C)C: CC(C[Si](C)(C)C)c1ccc(C(N)=O)cc1P(C)C | -27.6 | -27.5 | >99